Enthalpies of isomers of C10H17NO, calculated (gas phase, 298.15 K, machine-learned potential, ±0.2 kcal/mol)

{"isomer": "CN(/C=C/C1CCC1)C[C@@H]1CO1", "relative_enthalpy_kcal_per_mol": 0.0}
{"isomer": "CN(/C=C\\C1CCC1)C[C@@H]1CO1", "relative_enthalpy_kcal_per_mol": 4.2}